## Calculated conformers of CCOCc1cccc(C(C)=O)c1 (isolated molecules, atoms numbered as in the SMILES, hydrogens last, from a machine-learned potential, ±0.1 kcal/mol)

conformer: shape | ΔE (kcal/mol)
- 1: C1-C2-O3-C4 178°; C2-O3-C4-C5 -71°; O3-C4-C5-C6 139°; C8-C9-C10-C11 -180° | 0.00
- 2: C1-C2-O3-C4 -179°; C2-O3-C4-C5 71°; O3-C4-C5-C6 46°; C8-C9-C10-C11 1° | 0.00
- 3: C1-C2-O3-C4 180°; C2-O3-C4-C5 70°; O3-C4-C5-C6 47°; C8-C9-C10-C11 -180° | 0.25
- 4: C1-C2-O3-C4 -179°; C2-O3-C4-C5 -178°; O3-C4-C5-C6 -157°; C8-C9-C10-C11 179° | 0.28
- 5: C1-C2-O3-C4 -179°; C2-O3-C4-C5 -179°; O3-C4-C5-C6 29°; C8-C9-C10-C11 -1° | 0.35